# Conformers, computed (isolated molecules, atoms numbered as in the SMILES, hydrogens last, from a machine-learned potential, ±0.4 kJ/mol)

## C=C[C@@H]1C[C@]2(P(C)C)OCCC[C@]2(Cl)CO1

conformer  shape                                ΔE (kJ/mol)
1          C1-C2-C3-C4 117°; C4-C5-P6-C7 -67°   0.00
2          C1-C2-C3-C4 -13°; C4-C5-P6-C7 -66°   3.94
3          C1-C2-C3-C4 130°; C4-C5-P6-C7 -38°   8.20
4          C1-C2-C3-C4 -116°; C4-C5-P6-C7 -63°  8.74
5          C1-C2-C3-C4 117°; C4-C5-P6-C7 -63°   8.77

## C=C/C=C(/SC)C(=O)B(O)O

conformer  shape                                                                                                                      ΔE (kJ/mol)
1          C1-C2-C3-C4 -180°; C3-C4-S5-C6 127°; C3-C4-C7-O8 -36°; C4-C7-B9-O10 3°; C7-B9-O10-H19 3°; hydrogen bond O11-H···O8 2.18 Å  0.00
2          C1-C2-C3-C4 179°; C3-C4-S5-C6 75°; C3-C4-C7-O8 45°; C4-C7-B9-O10 21°; C7-B9-O10-H19 175°; hydrogen bond O11-H···O8 2.26 Å  10.04
3          C1-C2-C3-C4 180°; C3-C4-S5-C6 119°; C3-C4-C7-O8 -34°; C4-C7-B9-O10 106°; C7-B9-O10-H19 176°                                26.71
4          C1-C2-C3-C4 178°; C3-C4-S5-C6 141°; C3-C4-C7-O8 155°; C4-C7-B9-O10 -63°; C7-B9-O10-H19 -175°                               34.54

## C=C/C=C(\SC)C(=O)B(O)O

conformer  shape                                                                                                                         ΔE (kJ/mol)
1          C1-C2-C3-C4 176°; C3-C4-S5-C6 131°; C3-C4-C7-O8 170°; C4-C7-B9-O10 -2°; C7-B9-O10-H19 -179°; hydrogen bond O11-H···O8 2.10 Å  0.00
2          C1-C2-C3-C4 179°; C3-C4-S5-C6 115°; C3-C4-C7-O8 -156°; C4-C7-B9-O10 23°; C7-B9-O10-H19 1°; hydrogen bond O11-H···O8 2.28 Å    18.81
3          C1-C2-C3-C4 -175°; C3-C4-S5-C6 -137°; C3-C4-C7-O8 -168°; C4-C7-B9-O10 -85°; C7-B9-O10-H19 -173°                               31.19

## CC(=O)Nc1cccc(S(C)(=O)=O)c1C(=O)[C@@H](F)c1nnsn1

conformer  shape                                                                                                                                ΔE (kJ/mol)
1          C1-C2-N4-C5 179°; C2-N4-C5-C6 11°; C8-C9-S10-C11 -98°; C9-C14-C15-O16 -82°; C14-C15-C17-F18 14°; hydrogen bond N4-H···N20 2.09 Å     0.00
2          C1-C2-N4-C5 -173°; C2-N4-C5-C6 -34°; C8-C9-S10-C11 72°; C9-C14-C15-O16 -124°; C14-C15-C17-F18 -6°; hydrogen bond N4-H···O16 2.08 Å   12.46
3          C1-C2-N4-C5 176°; C2-N4-C5-C6 -14°; C8-C9-S10-C11 97°; C9-C14-C15-O16 84°; C14-C15-C17-F18 -92°                                      18.04
4          C1-C2-N4-C5 -173°; C2-N4-C5-C6 -33°; C8-C9-S10-C11 -73°; C9-C14-C15-O16 -124°; C14-C15-C17-F18 -6°; hydrogen bond N4-H···O16 2.12 Å  18.06
5          C1-C2-N4-C5 -172°; C2-N4-C5-C6 -32°; C8-C9-S10-C11 -71°; C9-C14-C15-O16 -127°; C14-C15-C17-F18 -8°; hydrogen bond N4-H···O16 2.09 Å  18.14

## C=CCC(=N)OCc1ccc(C#N)cc1

conformer  shape                                                                                       ΔE (kJ/mol)
1          C1-C2-C3-C4 -111°; C2-C3-C4-N5 17°; C3-C4-O6-C7 -177°; C4-O6-C7-C8 -180°; O6-C7-C8-C9 48°   0.00
2          C1-C2-C3-C4 -119°; C2-C3-C4-N5 113°; C3-C4-O6-C7 174°; C4-O6-C7-C8 -80°; O6-C7-C8-C9 109°   1.36
3          C1-C2-C3-C4 118°; C2-C3-C4-N5 97°; C3-C4-O6-C7 171°; C4-O6-C7-C8 -77°; O6-C7-C8-C9 125°     2.44
4          C1-C2-C3-C4 119°; C2-C3-C4-N5 -117°; C3-C4-O6-C7 -178°; C4-O6-C7-C8 177°; O6-C7-C8-C9 108°  3.73

## NNc1cc[nH]c1

conformer  shape                               ΔE (kJ/mol)
1          H8-N1-N2-C3 85°; N1-N2-C3-C4 162°   0.00
2          H8-N1-N2-C3 91°; N1-N2-C3-C4 -47°   3.68
3          H8-N1-N2-C3 84°; N1-N2-C3-C4 43°    9.94
4          H8-N1-N2-C3 63°; N1-N2-C3-C4 -180°  18.05